# Proton affinities of C=CCSC=Cc1ccncc1 (calculated, isolated molecules, 298.15 K, machine-learned potential, ±2 kJ/mol)

| ion formed | atom | proton affinity (kJ/mol) |
| --- | --- | --- |
| C=CCSC=Cc1cc[nH+]cc1 | N | 975.2 |
| C=CC[SH+]C=Cc1ccncc1 | S | 831.2 |